Isomers, calculated (gas phase, 298.15 K)

**C7H9Cl2F3O (±1 kJ/mol)**

{"isomer": "FC(F)(F)O[C@H]1C[C@H](Cl)C[C@H](Cl)C1", "relative_enthalpy_kj_per_mol": 13.2}
{"isomer": "FC(F)(F)O[C@@H]1C[C@H](Cl)C[C@H](Cl)C1", "relative_enthalpy_kj_per_mol": 4.1}
{"isomer": "FC(F)(F)OC1C[C@@H](Cl)C[C@H](Cl)C1", "relative_enthalpy_kj_per_mol": 0.0}

**C13H22N4O5S (±1.4 kJ/mol)**

{"isomer": "O=S(=O)(Nc1ncno1)[C@@H]1[C@@H](CO)CC[C@H]2CNCC[C@H](O)[C@@H]21", "relative_enthalpy_kj_per_mol": 0.0}
{"isomer": "O=S(=O)(Nc1ncno1)[C@@H]1[C@H](CO)CC[C@@H]2CNCC[C@H](O)[C@H]21", "relative_enthalpy_kj_per_mol": 12.9}
{"isomer": "O=S(=O)(Nc1ncno1)[C@@H]1[C@@H](CO)CC[C@H]2CNCC[C@H](O)[C@H]21", "relative_enthalpy_kj_per_mol": 3.5}
{"isomer": "O=S(=O)(Nc1ncno1)[C@@H]1[C@H](CO)CC[C@@H]2CNCC[C@H](O)[C@@H]21", "relative_enthalpy_kj_per_mol": 14.0}

**C10H9BN4O4S (±4 kJ/mol)**

{"isomer": "O=C(Oc1cccc2c1SCN2)c1n[nH]nc1B(O)O", "relative_enthalpy_kj_per_mol": 40.0}
{"isomer": "O=C(OB(O)c1nc2c([nH]1)CCS2)Oc1ccncn1", "relative_enthalpy_kj_per_mol": 0.0}
{"isomer": "NS(=O)(=O)c1c[nH]cc1C#Cc1nccc(B(O)O)n1", "relative_enthalpy_kj_per_mol": 156.7}